Geometry and vibrations, computed (gas phase, Å, at the energy minimum)

**C#CC[C@H](C=C)C[C@H](C)C=C, C11H16**

27
C#CC[C@H](C=C)C[C@H](C)C=C
H 0.735 1.843 -2.546
C 2.087 -0.937 -3.359
C -1.062 -2.293 1.348
H -1.181 -0.897 -1.032
C 1.321 -0.132 -2.892
C -1.748 1.031 2.346
H 0.447 -1.443 -0.677
H -2.738 -0.086 0.880
C -1.808 0.073 1.421
C 1.548 0.968 -0.093
H 0.186 -0.575 1.670
C -0.299 -0.688 -0.417
C 0.245 0.695 -0.781
H -0.476 1.451 -0.460
C 1.750 1.971 0.761
H -2.603 1.650 2.575
H -0.835 1.213 2.899
H -0.241 -2.966 1.101
H 2.712 2.130 1.227
C -0.678 -0.843 1.058
C 0.393 0.835 -2.307
H -0.587 0.706 -2.772
H -1.927 -2.586 0.750
H 2.759 -1.642 -3.782
H -1.317 -2.428 2.398
H 2.363 0.290 -0.329
H 0.953 2.658 1.013

Vibrational wavenumbers, cm⁻¹: 31, 65, 81, 85, 95, 132, 175, 233, 259, 293, 314, 328, 333, 352, 386, 452, 505, 628, 640, 649, 691, 727, 809, 842, 886, 900, 934, 940, 957, 970, 998, 1024, 1028, 1043, 1068, 1108, 1121, 1168, 1207, 1252, 1257, 1278, 1309, 1319, 1325, 1342, 1362, 1371, 1393, 1410, 1462, 1466, 1479, 1488, 1503, 1508, 1690, 1692, 2172, 3009, 3029, 3039, 3043, 3050, 3067, 3088, 3103, 3118, 3120, 3136, 3141, 3144, 3231, 3232, 3463
Zero-point energy: 619 kJ/mol
Entropy at 298.15 K (vibrations below 60 cm^-1 counted as 60): 473.5 J/(mol K)
Rotational constants (GHz): 1.509, 0.678, 0.555

**C#CC[C@H](C=C)C[C@@H](C)C=C, C11H16**

27
C#CC[C@H](C=C)C[C@@H](C)C=C
C 2.075 0.778 -2.447
C -1.748 1.502 -2.600
H 1.403 -0.709 0.730
H 0.633 1.004 3.137
C -0.937 0.093 -0.651
H -0.586 -1.015 -2.467
C -1.793 1.128 -1.322
H 0.766 -2.996 1.138
H 1.975 -0.140 3.077
H -0.899 1.239 1.164
C -0.009 -0.664 -1.610
H -2.510 1.613 -0.667
C 0.645 -0.239 1.363
C -0.177 0.734 0.514
H -1.043 1.077 -3.302
C -0.221 -1.317 1.941
C 1.130 0.123 -2.082
H 1.996 1.305 2.057
H -1.043 -0.978 2.566
H 2.899 1.357 -2.779
H 0.487 1.506 0.118
H -1.611 -0.660 -0.229
H 0.370 -1.553 -1.105
C -0.046 -2.624 1.750
H -0.700 -3.354 2.204
C 1.359 0.526 2.476
H -2.416 2.264 -2.974

Vibrational wavenumbers, cm⁻¹: 41, 60, 82, 102, 116, 160, 175, 234, 262, 289, 304, 330, 358, 369, 399, 499, 505, 621, 640, 650, 685, 703, 799, 835, 898, 905, 935, 935, 964, 978, 997, 1024, 1025, 1033, 1063, 1100, 1139, 1163, 1184, 1236, 1259, 1290, 1316, 1322, 1340, 1347, 1360, 1389, 1394, 1411, 1461, 1463, 1483, 1490, 1503, 1507, 1691, 1693, 2172, 3016, 3017, 3029, 3038, 3053, 3073, 3091, 3104, 3119, 3121, 3134, 3139, 3154, 3230, 3240, 3463
Zero-point energy: 620 kJ/mol
Entropy at 298.15 K (vibrations below 60 cm^-1 counted as 60): 467.9 J/(mol K)
Rotational constants (GHz): 1.460, 0.687, 0.628

**C#C[C@]1(CNc2nn[nH]n2)S[C@@H](C(=O)OC)C[C@H]1NO, C10H14N6O3S**

34
C#C[C@]1(CNc2nn[nH]n2)S[C@@H](C(=O)OC)C[C@H]1NO
H -2.951 -4.782 -0.951
H 0.029 -1.837 1.219
H -0.162 4.417 -0.377
H -2.891 -1.217 1.346
N 3.545 3.355 -0.592
C -2.003 -2.486 -0.114
N 2.077 0.233 -0.655
C -3.364 -3.880 -1.394
H -0.932 -1.423 2.639
C -1.981 -1.248 0.753
N 2.513 2.086 -2.111
H -4.424 -3.994 -1.585
C 2.570 1.484 -0.929
N 1.187 0.298 2.041
H 2.289 -0.013 0.305
C -0.236 2.168 -0.108
H 0.485 -1.080 -0.856
C -0.304 0.719 0.053
H 1.192 -0.191 2.929
S -2.023 0.220 -0.349
N 3.197 2.242 0.008
H 3.259 3.956 -2.509
O 1.527 1.639 2.401
N 3.116 3.234 -1.824
C -0.182 0.280 1.534
H -0.812 0.960 2.117
C -0.202 3.362 -0.263
O -1.033 -3.110 -0.463
O -3.255 -2.782 -0.479
H 0.428 0.308 -1.931
H 2.222 1.886 1.771
H -2.828 -3.653 -2.312
C -0.717 -1.144 1.607
C 0.663 -0.007 -0.917

Vibrational wavenumbers, cm⁻¹: 31, 46, 64, 71, 76, 93, 108, 127, 133, 157, 168, 190, 214, 226, 250, 274, 281, 310, 327, 363, 385, 432, 449, 465, 490, 534, 553, 572, 573, 605, 630, 645, 654, 687, 714, 727, 744, 790, 805, 846, 873, 907, 934, 940, 981, 1015, 1027, 1039, 1063, 1075, 1103, 1112, 1132, 1142, 1172, 1180, 1186, 1192, 1206, 1214, 1230, 1264, 1270, 1302, 1304, 1354, 1361, 1376, 1388, 1392, 1451, 1480, 1483, 1485, 1497, 1508, 1512, 1533, 1592, 1603, 1790, 2169, 3032, 3060, 3068, 3082, 3104, 3118, 3138, 3153, 3185, 3460, 3489, 3504, 3636, 3665
Zero-point energy: 690 kJ/mol
Entropy at 298.15 K (vibrations below 60 cm^-1 counted as 60): 595.4 J/(mol K)
Rotational constants (GHz): 0.680, 0.186, 0.177

**C#C[C@]1(CNc2nn[nH]n2)S[C@@H](C(=O)OC)C[C@@H]1NO, C10H14N6O3S**

34
C#C[C@]1(CNc2nn[nH]n2)S[C@@H](C(=O)OC)C[C@@H]1NO
O 0.396 1.826 -2.451
C -1.335 1.491 -0.138
O -0.596 1.158 3.462
H 4.751 -0.471 -1.185
S -1.619 -0.816 1.219
C -1.244 -0.910 -0.582
H -2.394 1.389 1.775
H 0.908 -2.028 0.800
H -0.129 2.395 -3.017
C -1.491 1.014 1.300
H -2.315 1.582 -0.608
H 0.862 2.387 4.286
N 3.178 -0.814 -2.417
C -3.503 -1.239 -1.959
C -2.487 -1.054 -1.337
H 0.115 -0.071 -2.698
C 0.505 1.363 4.356
C -0.534 0.426 -0.866
H -0.823 2.450 -0.172
N -0.455 0.672 -2.298
C 1.974 -1.591 -0.838
H 0.117 1.157 5.347
H 1.317 0.684 4.111
C -0.302 1.349 2.168
O 0.773 1.717 1.770
H -0.944 -3.036 -0.490
H -4.401 -1.382 -2.507
C -0.381 -2.169 -0.835
N 3.812 -0.818 -1.274
N 3.121 -1.288 -0.238
H 0.462 0.386 -0.413
H -0.237 -2.286 -1.907
N 1.986 -1.308 -2.165
N 0.913 -2.165 -0.198

Vibrational wavenumbers, cm⁻¹: 22, 41, 42, 53, 74, 84, 96, 115, 122, 144, 159, 165, 200, 221, 225, 262, 296, 306, 324, 338, 367, 370, 394, 428, 455, 492, 513, 566, 576, 583, 609, 642, 662, 684, 694, 713, 717, 757, 774, 807, 830, 874, 929, 977, 982, 1020, 1023, 1036, 1072, 1077, 1085, 1115, 1151, 1154, 1182, 1184, 1186, 1190, 1201, 1214, 1238, 1245, 1255, 1291, 1311, 1347, 1370, 1380, 1386, 1389, 1421, 1473, 1479, 1487, 1491, 1497, 1508, 1525, 1533, 1632, 1796, 2166, 3036, 3066, 3068, 3070, 3110, 3128, 3137, 3149, 3183, 3445, 3462, 3599, 3668, 3839
Zero-point energy: 686 kJ/mol
Entropy at 298.15 K (vibrations below 60 cm^-1 counted as 60): 609.6 J/(mol K)
Rotational constants (GHz): 0.383, 0.281, 0.219

**O=C(/C=C/CF)OCCO, C6H9FO3**

19
O=C(/C=C/CF)OCCO
C 0.260 -0.003 0.114
O 0.200 -0.918 0.908
O -1.122 -0.007 3.180
H -1.933 1.349 1.825
H -1.292 1.985 3.339
H 0.350 2.676 1.874
H 0.455 0.731 -1.951
C 0.557 -1.662 -3.331
H 0.358 -2.243 -1.222
C 0.391 -0.161 -1.348
F 0.651 -0.496 -4.062
H -0.312 -2.217 -3.689
H -0.750 -0.632 2.546
H 1.019 1.098 2.357
C 0.428 -1.383 -1.877
C 0.190 1.602 1.862
O 0.218 1.287 0.452
H 1.450 -2.258 -3.528
C -1.119 1.252 2.552

Vibrational wavenumbers, cm⁻¹: 45, 59, 82, 102, 169, 175, 232, 235, 306, 349, 431, 508, 566, 601, 694, 756, 830, 855, 929, 965, 979, 997, 1054, 1073, 1102, 1132, 1136, 1217, 1254, 1278, 1307, 1312, 1345, 1397, 1415, 1426, 1472, 1489, 1501, 1506, 1721, 1758, 3006, 3047, 3076, 3091, 3093, 3147, 3173, 3229, 3749
Zero-point energy: 397 kJ/mol
Entropy at 298.15 K (vibrations below 60 cm^-1 counted as 60): 430.1 J/(mol K)
Rotational constants (GHz): 3.877, 0.505, 0.465

**O=C(/C=C\CF)OCCO, C6H9FO3**

19
O=C(/C=C\CF)OCCO
C 0.795 -2.371 1.271
H -1.108 1.362 -2.478
C -0.274 0.339 0.280
C -0.196 1.807 0.246
H -0.167 2.322 1.193
C -0.156 2.482 -0.908
H -0.096 3.562 -0.880
H 0.651 1.221 -2.453
H 0.404 -2.123 -0.595
C -0.182 1.901 -2.284
H -1.301 -1.881 1.187
H 0.859 -3.248 1.913
O -0.352 -0.365 -0.708
F -0.086 2.942 -3.196
H 1.701 -1.776 1.432
O -0.246 -0.125 1.529
C -0.405 -1.551 1.713
H -0.553 -1.642 2.785
O 0.711 -2.855 -0.048

Vibrational wavenumbers, cm⁻¹: 32, 55, 91, 109, 132, 196, 255, 309, 354, 364, 392, 492, 551, 606, 644, 745, 830, 837, 918, 960, 979, 1047, 1051, 1069, 1071, 1103, 1134, 1216, 1255, 1264, 1270, 1312, 1373, 1395, 1409, 1452, 1471, 1485, 1490, 1507, 1696, 1744, 3006, 3076, 3076, 3093, 3126, 3148, 3181, 3221, 3755
Zero-point energy: 397 kJ/mol
Entropy at 298.15 K (vibrations below 60 cm^-1 counted as 60): 427.2 J/(mol K)
Rotational constants (GHz): 2.973, 0.591, 0.511